Computed isomers (gas phase, 298.15 K)

**C10H11NO3S (±0.7 kcal/mol)**

isomer,enthalpy above the lowest of these (kcal/mol)
CSCNC(=O)c1cccc(C(=O)O)c1,0.0
CSc1cccc(C(=O)NCC(=O)O)c1,1.2
CC(=O)NCOC(=O)c1cccc(S)c1,3.9
Nc1ccc(CSC(=O)CC(=O)O)cc1,6.3
COC(=O)c1cccc(C(=O)NCS)c1,8.4
CC(=O)Oc1cccc(NC(=O)CS)c1,8.6
O=C(O)CCC(=O)SCc1ccncc1,9.0
COc1cc2cccc(S(C)(=O)=O)c2[nH]1,33.6
CS(=O)(=O)[C@@H]1C(=O)N[C@H]1c1ccccc1,35.9
COC(=O)CC(=S)OCc1ccncc1,36.4
CS(=O)(=O)c1cc(C2CC2)cc(C=O)n1,58.3
CCC(=O)SCc1ccc([N+](=O)[O-])cc1,78.4

**C18H21FN4O (±0.3 kcal/mol)**

isomer,enthalpy above the lowest of these (kcal/mol)
CCCc1cc(/N=C/c2cc(F)cc(CN)c2CC(C)=O)cnn1,0.0
CCCc1cc(/N=C\c2cc(F)cc(CN)c2CC(C)=O)cnn1,3.9

**C14H24N4O5S (±1 kcal/mol)**

isomer,enthalpy above the lowest of these (kcal/mol)
COC(=O)[C@@H]1C[C@H](C)C[C@H](Cc2onnc2S(=O)(=O)NC(C)C)N1,0.0
O=C(O)[C@@H](O)C[C@@]12C[C@@H](NC[C@H]3NCCS3)C[C@@H]1NC[C@H]2[N+](=O)[O-],25.9

**C4H4ClF3O2 (±0.5 kcal/mol)**

isomer,enthalpy above the lowest of these (kcal/mol)
O=C(O)[C@@H](Cl)CC(F)(F)F,0.0
O=C(CC(F)(F)F)OCCl,9.6
O=C(CCl)OCC(F)(F)F,12.5
O=C[C@@H](Cl)COC(F)(F)F,24.4
O/C(=C\Cl)COC(F)(F)F,27.4
FC(F)(F)O[C@@H]1O[C@@H]1CCl,41.0

**C6H10N2O2 (±0.2 kcal/mol)**

isomer,enthalpy above the lowest of these (kcal/mol)
CC(=O)N[C@@H]1N[C@H]1[C@@H]1CO1,0.0
CC(=O)N[C@@H]1N[C@@H]1[C@@H]1CO1,0.2
CC(=O)N[C@@H]1N[C@H]1[C@H]1CO1,0.4
CC(=O)N[C@@H]1N[C@@H]1[C@H]1CO1,1.9

**C11H15N (±0.2 kcal/mol)**

isomer,enthalpy above the lowest of these (kcal/mol)
CC[C@@H]1CC[C@H]1c1ccncc1,0.0
CC[C@@H]1CC[C@@H]1c1ccncc1,1.7

**C12H18BF2N3O2S2 (±0.3 kcal/mol)**

isomer,enthalpy above the lowest of these (kcal/mol)
CC[C@@]1(F)S[C@@H](F)[C@@H](N(B(O)O)c2ccc(C)nn2)[C@@H]1SC,0.0
CC[C@@]1(F)S[C@@H](F)[C@H](N(B(O)O)c2ccc(C)nn2)[C@H]1SC,0.3
CC[C@@]1(F)S[C@@H](F)[C@H](N(B(O)O)c2ccc(C)nn2)[C@@H]1SC,9.5
CC[C@@]1(F)S[C@@H](F)[C@@H](N(B(O)O)c2ccc(C)nn2)[C@H]1SC,11.4

**C18H24N2O3 (±0.3 kcal/mol)**

isomer,enthalpy above the lowest of these (kcal/mol)
C=C(C)[C@@H]1CCc2cc(OC[C@@]34CCNC[C@@H]3OCO4)ncc21,0.0
C=C(C)[C@@H]1CCc2cc(OC[C@]34CCNC[C@H]3OCO4)ncc21,0.4
C=C(C)[C@@H]1CCc2cc(OC[C@@]34CCNC[C@H]3OCO4)ncc21,8.1
C=C(C)[C@@H]1CCc2cc(OC[C@]34CCNC[C@@H]3OCO4)ncc21,9.5